Computed bond dissociation enthalpy by substituent (isolated molecules, 298.15 K, ±0.02 eV)

substituent: molecule; product; bond dissociation enthalpy (eV)
methylthio: COCOCSC; C[O] + [CH2]OCSC; 3.875
carbamoyl: COCOCC(N)=O; C[O] + [CH2]OCC(N)=O; 3.871
propargyl: C#CCCOCOC; C#CCCO[CH2] + C[O]; 3.855
4-(trifluoromethyl)phenyl: COCOCc1ccc(C(F)(F)F)cc1; C[O] + [CH2]OCc1ccc(C(F)(F)F)cc1; 3.878
H: COCOC; C[O] + [CH2]OC; 3.845
formyl: COCOCC=O; C[O] + [CH2]OCC=O; 3.858
2-thienyl: COCOCc1cccs1; C[O] + [CH2]OCc1cccs1; 3.881
oxiranyl: COCOCC1CO1; C[O] + [CH2]OCC1CO1; 3.853

carboxy: O=C(O)C(=S)Cc1ccc(Cl)cc1; O=C(O)[C]=S + [CH2]c1ccc(Cl)cc1; 3.138
4-methoxyphenyl: COc1ccc(C(=S)Cc2ccc(Cl)cc2)cc1; COc1ccc([C]=S)cc1 + [CH2]c1ccc(Cl)cc1; 3.033
dimethylphosphino: CP(C)C(=S)Cc1ccc(Cl)cc1; CP(C)[C]=S + [CH2]c1ccc(Cl)cc1; 2.839
amino: NC(=S)Cc1ccc(Cl)cc1; N[C]=S + [CH2]c1ccc(Cl)cc1; 3.159
ethynyl: C#CC(=S)Cc1ccc(Cl)cc1; C#C[C]=S + [CH2]c1ccc(Cl)cc1; 2.837
cyclobutyl: S=C(Cc1ccc(Cl)cc1)C1CCC1; S=[C]C1CCC1 + [CH2]c1ccc(Cl)cc1; 3.125
fluoromethyl: FCC(=S)Cc1ccc(Cl)cc1; FC[C]=S + [CH2]c1ccc(Cl)cc1; 3.124
methoxy: COC(=S)Cc1ccc(Cl)cc1; CO[C]=S + [CH2]c1ccc(Cl)cc1; 3.350

phenyl: CN(C)CCc1ccccc1; CN(C)C[CH]c1ccccc1 + [H]; 3.815
hydroxymethyl: CN(C)CCCO; CN(C)C[CH]CO + [H]; 4.333
4-methoxyphenyl: COc1ccc(CCN(C)C)cc1; COc1ccc([CH]CN(C)C)cc1 + [H]; 3.787
bromo: CN(C)CCBr; CN(C)C[CH]Br + [H]; 4.277
tert-butyl: CN(C)CCC(C)(C)C; CN(C)C[CH]C(C)(C)C + [H]; 4.262
H: CCN(C)C; [CH2]CN(C)C + [H]; 4.384
methylsulfinyl: CN(C)CCS(C)=O; CN(C)C[CH]S(C)=O + [H]; 4.292
nitro: CN(C)CC[N+](=O)[O-]; CN(C)C[CH][N+](=O)[O-] + [H]; 4.297